Electron affinities of radicals (calculated, gas phase, 298.15 K, from a machine-learned potential, ±2 kJ/mol)

radical	anion	electron affinity (kJ/mol)
CC(C)c1cnc([NH])cn1	CC(C)c1cnc([NH-])cn1	215
O=C1[CH]CC1B(O)O	O=C1[CH-]CC1B(O)O	212
O=C1CC[C]1B(O)O	O=C1CC[C-]1B(O)O	236
[O]B(O)C1CCC1=O	O=C1CCC1B([O-])O	332
[CH2]C(=O)Oc1csc(C=C)n1	C=Cc1nc(OC([CH2-])=O)cs1	220
[NH]Nc1[nH]cnc1O	[NH-]Nc1[nH]cnc1O	71
N[N]c1[nH]cnc1O	N[N-]c1[nH]cnc1O	80
NNC1=C(O)N=C[N]1	NNc1[n-]cnc1O	175
NNc1[nH]cnc1[O]	NNc1[nH]cnc1[O-]	149
[O]S(=O)(=O)OC[SiH3]	O=S(=O)([O-])OC[SiH3]	483
N#C[C](F)Cc1ccco1	N#C[C-](F)Cc1ccco1	163
C=CS(=O)(=O)[CH]CCC	C=CS(=O)(=O)[CH-]CCC	206
CS[C]1C(=O)NC1OC(C)=O	CS[C-]1C(=O)NC1OC(C)=O	209
[CH2]C(=O)OC1NC(=O)C1SC	[CH2-]C(=O)OC1NC(=O)C1SC	233
COC(=O)[CH]NCC(F)(F)F	COC(=O)[CH-]NCC(F)(F)F	137
COC(=O)C[N]CC(F)(F)F	COC(=O)C[N-]CC(F)(F)F	167
[CH2]S(=O)(=O)c1cccc2ccc(C)cc12	[CH2-]S(=O)(=O)c1cccc2ccc(C)cc12	234
CN(C)C([NH])CCl	CN(C)C([NH-])CCl	144